# Bond lengths and angles, computed (isolated molecules, atoms numbered as in the SMILES, hydrogens last)

## CC(=O)OCNS(=O)(=O)c1cccc(C(=O)O)c1

bond: length (Å)
C1-C2: 1.497
C2=O3: 1.202
C2-O4: 1.356
O4-C5: 1.437
C5-N6: 1.428
N6-S7: 1.638
S7=O8: 1.424
S7=O9: 1.423
S7-C10: 1.768
C10:C11: 1.391
C11:C12: 1.392
C12:C13: 1.389
C13:C14: 1.397
C14-C15: 1.485
C15=O16: 1.204
C15-O17: 1.348
C14:C18: 1.391
C18:C10: 1.389
C1-H19: 1.090
C1-H20: 1.084
C1-H21: 1.087
C5-H22: 1.086
C5-H23: 1.085
N6-H24: 1.009
C11-H25: 1.080
C12-H26: 1.080
C13-H27: 1.080
O17-H28: 0.965
C18-H29: 1.081

angle: value (degrees)
C1-C2-O3: 125.8
C1-C2-O4: 110.3
O3-C2-O4: 123.9
C2-O4-C5: 117.2
O4-C5-N6: 111.1
C5-N6-S7: 121.8
N6-S7-O8: 104.8
N6-S7-O9: 106.7
N6-S7-C10: 106.8
O8-S7-O9: 123.0
O8-S7-C10: 107.7
O9-S7-C10: 106.9
S7-C10-C11: 119.5
S7-C10-C18: 119.2

## CC(=O)OCNS(=O)(=O)c1cccc(C(N)=O)c1

bond: length (Å)
C1-C2: 1.495
C2=O3: 1.206
C2-O4: 1.350
O4-C5: 1.439
C5-N6: 1.430
N6-S7: 1.636
S7=O8: 1.423
S7=O9: 1.426
S7-C10: 1.767
C10:C11: 1.391
C11:C12: 1.391
C12:C13: 1.389
C13:C14: 1.395
C14-C15: 1.498
C15-N16: 1.361
C15=O17: 1.216
C14:C18: 1.392
C18:C10: 1.390
C1-H19: 1.084
C1-H20: 1.087
C1-H21: 1.090
C5-H22: 1.086
C5-H23: 1.083
N6-H24: 1.011
C11-H25: 1.081
C12-H26: 1.080
C13-H27: 1.081
N16-H28: 1.004
N16-H29: 1.002
C18-H30: 1.081

angle: value (degrees)
C1-C2-O3: 125.9
C1-C2-O4: 111.5
O3-C2-O4: 122.6
C2-O4-C5: 114.6
O4-C5-N6: 114.3
C5-N6-S7: 120.9
N6-S7-O8: 105.7
N6-S7-O9: 106.3
N6-S7-C10: 106.6
O8-S7-O9: 122.8
O8-S7-C10: 107.2
O9-S7-C10: 107.3
S7-C10-C11: 119.4
S7-C10-C18: 119.2

## CC(=O)OCNS(=O)(=O)c1cccc(Cl)c1

bond: length (Å)
C1-C2: 1.496
C2=O3: 1.207
C2-O4: 1.349
O4-C5: 1.439
C5-N6: 1.429
N6-S7: 1.636
S7=O8: 1.423
S7=O9: 1.425
S7-C10: 1.769
C10:C11: 1.391
C11:C12: 1.390
C12:C13: 1.391
C13:C14: 1.390
C14-Cl15: 1.729
C14:C16: 1.387
C16:C10: 1.390
C1-H17: 1.084
C1-H18: 1.086
C1-H19: 1.091
C5-H20: 1.086
C5-H21: 1.083
N6-H22: 1.011
C11-H23: 1.080
C12-H24: 1.080
C13-H25: 1.080
C16-H26: 1.079

angle: value (degrees)
C1-C2-O3: 125.6
C1-C2-O4: 111.6
O3-C2-O4: 122.8
C2-O4-C5: 114.6
O4-C5-N6: 114.2
C5-N6-S7: 120.9
N6-S7-O8: 105.7
N6-S7-O9: 106.3
N6-S7-C10: 106.3
O8-S7-O9: 122.9
O8-S7-C10: 107.0
O9-S7-C10: 107.5
S7-C10-C11: 119.1
S7-C10-C16: 119.2

## CC(=O)OCNS(=O)(=O)c1cccc(N)c1

bond: length (Å)
C1-C2: 1.496
C2=O3: 1.207
C2-O4: 1.346
O4-C5: 1.441
C5-N6: 1.428
N6-S7: 1.639
S7=O8: 1.424
S7=O9: 1.425
S7-C10: 1.767
C10:C11: 1.388
C11:C12: 1.391
C12:C13: 1.388
C13:C14: 1.400
C14-N15: 1.390
C14:C16: 1.396
C16:C10: 1.390
C1-H17: 1.087
C1-H18: 1.084
C1-H19: 1.090
C5-H20: 1.086
C5-H21: 1.083
N6-H22: 1.010
C11-H23: 1.079
C12-H24: 1.081
C13-H25: 1.082
N15-H26: 1.006
N15-H27: 1.005
C16-H28: 1.082

angle: value (degrees)
C1-C2-O3: 125.7
C1-C2-O4: 111.3
O3-C2-O4: 123.0
C2-O4-C5: 114.8
O4-C5-N6: 114.3
C5-N6-S7: 120.9
N6-S7-O8: 105.2
N6-S7-O9: 106.3
N6-S7-C10: 106.5
O8-S7-O9: 122.7
O8-S7-C10: 107.5
O9-S7-C10: 107.7
S7-C10-C11: 119.6
S7-C10-C16: 118.3

## CC(=O)OCNS(=O)(=O)c1cccc(S)c1

bond: length (Å)
C1-C2: 1.495
C2=O3: 1.206
C2-O4: 1.349
O4-C5: 1.439
C5-N6: 1.429
N6-S7: 1.637
S7=O8: 1.423
S7=O9: 1.426
S7-C10: 1.768
C10:C11: 1.391
C11:C12: 1.390
C12:C13: 1.389
C13:C14: 1.397
C14-S15: 1.761
C14:C16: 1.393
C16:C10: 1.389
C1-H17: 1.084
C1-H18: 1.090
C1-H19: 1.087
C5-H20: 1.086
C5-H21: 1.083
N6-H22: 1.011
C11-H23: 1.080
C12-H24: 1.080
C13-H25: 1.082
S15-H26: 1.336
C16-H27: 1.081

angle: value (degrees)
C1-C2-O3: 125.9
C1-C2-O4: 111.3
O3-C2-O4: 122.8
C2-O4-C5: 114.6
O4-C5-N6: 114.3
C5-N6-S7: 120.8
N6-S7-O8: 105.6
N6-S7-O9: 106.3
N6-S7-C10: 106.3
O8-S7-O9: 122.8
O8-S7-C10: 107.2
O9-S7-C10: 107.6
S7-C10-C11: 119.0
S7-C10-C16: 119.1

## CC(=O)Oc1cccc(S(=O)(=O)NCC(C)C)c1

bond: length (Å)
C1-C2: 1.496
C2=O3: 1.199
C2-O4: 1.366
O4-C5: 1.390
C5:C6: 1.385
C6:C7: 1.392
C7:C8: 1.389
C8:C9: 1.392
C9-S10: 1.767
S10=O11: 1.425
S10=O12: 1.425
S10-N13: 1.630
N13-C14: 1.465
C14-C15: 1.523
C15-C16: 1.522
C15-C17: 1.523
C9:C18: 1.390
C18:C5: 1.385
C1-H19: 1.084
C1-H20: 1.087
C1-H21: 1.088
C6-H22: 1.080
C7-H23: 1.080
C8-H24: 1.080
N13-H25: 1.012
C14-H26: 1.095
C14-H27: 1.091
C15-H28: 1.096
C16-H29: 1.088
C16-H30: 1.092
C16-H31: 1.090
C17-H32: 1.092
C17-H33: 1.089
C17-H34: 1.090
C18-H35: 1.080

angle: value (degrees)
C1-C2-O3: 126.4
C1-C2-O4: 110.1
O3-C2-O4: 123.6
C2-O4-C5: 116.9
O4-C5-C6: 118.0
O4-C5-C18: 120.4
C6-C5-C18: 121.6
C5-C6-C7: 119.3
C6-C7-C8: 120.4
C7-C8-C9: 119.0
C8-C9-S10: 119.9
C8-C9-C18: 121.5
S10-C9-C18: 118.4
C9-S10-O11: 107.2